**Enthalpies of homolysis (calculated, gas phase, 298.15 K, some bonds left out, ±2 kJ/mol)**

**O=C1CCCC1Br**

bond: radicals formed | enthalpy of homolysis (kJ/mol)
C-H: O=C1C[CH]CC1Br + hydrogen atom, [H] | 414
C-H: O=C1CC[CH]C1Br + hydrogen atom, [H] | 397
C-H: O=C1[CH]CCC1Br + hydrogen atom, [H] | 382
C-H: O=C1CCC[C]1Br + hydrogen atom, [H] | 371
C-Br: O=C1[CH]CCC1 + bromine atom, [Br] | 255

**CN(C)c1ccc(C(=O)O)nc1**

C-H: CN(C)c1c[c]c(C(=O)O)nc1 + hydrogen atom, [H] | 482
C-O: CN(C)c1ccc([C]=O)nc1 + hydroxyl radical, [OH] | 470
O-H: CN(C)c1ccc(C([O])=O)nc1 + hydrogen atom, [H] | 469
C-H: CN(C)c1[c]cc(C(=O)O)nc1 + hydrogen atom, [H] | 466
C-H: CN(C)c1[c]nc(C(=O)O)cc1 + hydrogen atom, [H] | 445
C-C: CN(C)c1cc[c]nc1 + O=[C]O | 442
C-N: C[N]C + O=C(O)c1cc[c]cn1 | 408
C-H: [CH2]N(C)c1ccc(C(=O)O)nc1 + hydrogen atom, [H] | 379
C-N: methyl radical, [CH3] + C[N]c1ccc(C(=O)O)nc1 | 301

**COC(=O)c1cccc(CCN(C)C)c1**

C-H: COC(=O)c1[c]ccc(CCN(C)C)c1 + hydrogen atom, [H] | 477
C-H: COC(=O)c1[c]c(CCN(C)C)ccc1 + hydrogen atom, [H] | 475
C-H: COC(=O)c1c[c]cc(CCN(C)C)c1 + hydrogen atom, [H] | 472
C-H: COC(=O)c1cc[c]c(CCN(C)C)c1 + hydrogen atom, [H] | 472
C-C: CO[C]=O + CN(C)CCc1c[c]ccc1 | 451
C-C: COC(=O)c1c[c]ccc1 + [CH2]CN(C)C | 431
C-O: methoxy radical, C[O] + CN(C)CCc1cccc([C]=O)c1 | 420
C-H: [CH2]N(C)CCc1cccc(C(=O)OC)c1 + hydrogen atom, [H] | 385
C-H: COC(=O)c1cccc(C[CH]N(C)C)c1 + hydrogen atom, [H] | 383
C-H: COC(=O)c1cccc([CH]CN(C)C)c1 + hydrogen atom, [H] | 368
C-O: methyl radical, [CH3] + CN(C)CCc1cccc(C([O])=O)c1 | 365
C-N: [CH2]Cc1cccc(C(=O)OC)c1 + C[N]C | 333
C-N: C[N]CCc1cccc(C(=O)OC)c1 + methyl radical, [CH3] | 325
C-C: [CH2]c1cccc(C(=O)OC)c1 + [CH2]N(C)C | 290

**N#Cc1ccc(C=CC=O)cc1**

C-C: [C]#N + O=CC=Cc1cc[c]cc1 | 557
C-C: N#Cc1cc[c]cc1 + [CH]=CC=O | 494
C-H: N#Cc1[c]cc(C=CC=O)cc1 + hydrogen atom, [H] | 480
C-H: N#Cc1c[c]c(C=CC=O)cc1 + hydrogen atom, [H] | 473
C-H: N#Cc1ccc(C=[C]C=O)cc1 + hydrogen atom, [H] | 464
C-H: N#Cc1ccc([C]=CC=O)cc1 + hydrogen atom, [H] | 435
C-C: [CH]=Cc1ccc(C#N)cc1 + formyl radical, [CH]=O | 407
C-H: N#Cc1ccc(C=C[C]=O)cc1 + hydrogen atom, [H] | 379

**ON=Cc1nnn(CC(O)NCc2ccc3nc[nH]c3c2)n1**

C-C: [CH]=NO + OC(Cn1n[c]nn1)NCc1ccc2nc[nH]c2c1 | 499
C-H: ON=Cc1nnn(CC(O)NCc2ccc3n[c][nH]c3c2)n1 + hydrogen atom, [H] | 483
C-H: ON=Cc1nnn(CC(O)NCc2c[c]c3nc[nH]c3c2)n1 + hydrogen atom, [H] | 478
C-H: ON=Cc1nnn(CC(O)NCc2[c]c3[nH]cnc3cc2)n1 + hydrogen atom, [H] | 473
C-H: ON=Cc1nnn(CC(O)NCc2[c]cc3nc[nH]c3c2)n1 + hydrogen atom, [H] | 472
C-H: ON=[C]c1nnn(CC(O)NCc2ccc3nc[nH]c3c2)n1 + hydrogen atom, [H] | 446
O-H: [O]C(Cn1nnc(C=NO)n1)NCc1ccc2nc[nH]c2c1 + hydrogen atom, [H] | 440
N-H: ON=Cc1nnn(CC(O)NCc2ccc3c(c2)[N]C=N3)n1 + hydrogen atom, [H] | 433
C-C: [CH2]NC(O)Cn1nnc(C=NO)n1 + [c]1ccc2nc[nH]c2c1 | 421
C-N: ON=CC1=N[N]N=N1 + [CH2]C(O)NCc1ccc2nc[nH]c2c1 | 415
N-H: ON=Cc1nnn(CC(O)[N]Cc2ccc3nc[nH]c3c2)n1 + hydrogen atom, [H] | 408
C-H: ON=Cc1nnn([CH]C(O)NCc2ccc3nc[nH]c3c2)n1 + hydrogen atom, [H] | 405
C-H: ON=Cc1nnn(C[C](O)NCc2ccc3nc[nH]c3c2)n1 + hydrogen atom, [H] | 394
C-O: ON=Cc1nnn(C[CH]NCc2ccc3nc[nH]c3c2)n1 + hydroxyl radical, [OH] | 382
C-N: O[CH]Cn1nnc(C=NO)n1 + [NH]Cc1ccc2nc[nH]c2c1 | 364
C-C: [CH2]n1nnc(C=NO)n1 + O[CH]NCc1ccc2nc[nH]c2c1 | 361
C-H: ON=Cc1nnn(CC(O)N[CH]c2ccc3nc[nH]c3c2)n1 + hydrogen atom, [H] | 353
O-H: [O]N=Cc1nnn(CC(O)NCc2ccc3nc[nH]c3c2)n1 + hydrogen atom, [H] | 345
C-N: [NH]C(O)Cn1nnc(C=NO)n1 + [CH2]c1ccc2nc[nH]c2c1 | 315
N-O: hydroxyl radical, [OH] + [N]=Cc1nnn(CC(O)NCc2ccc3nc[nH]c3c2)n1 | 266

**C#Cc1nc(O)cc(C(C)(C)C)n1**

C-H: [C]#Cc1nc(O)cc(C(C)(C)C)n1 + hydrogen atom, [H] | 560
C-C: [C]#C + CC(C)(C)c1cc(O)n[c]n1 | 556
C-O: C#Cc1n[c]cc(C(C)(C)C)n1 + hydroxyl radical, [OH] | 487
C-H: C#Cc1nc(O)[c]c(C(C)(C)C)n1 + hydrogen atom, [H] | 482
O-H: C#Cc1nc([O])cc(C(C)(C)C)n1 + hydrogen atom, [H] | 436
C-H: C#Cc1nc(O)cc(C([CH2])(C)C)n1 + hydrogen atom, [H] | 430
C-C: C#Cc1n[c]cc(O)n1 + tert-butyl radical, C[C](C)C | 412
C-C: C#Cc1nc(O)cc([C](C)C)n1 + methyl radical, [CH3] | 321

**C#Cc1cccc(C(C)(C)C)c1**

C-C: [C]#C + CC(C)(C)c1c[c]ccc1 | 584
C-H: [C]#Cc1cccc(C(C)(C)C)c1 + hydrogen atom, [H] | 545
C-H: C#Cc1[c]ccc(C(C)(C)C)c1 + hydrogen atom, [H] | 478
C-H: C#Cc1[c]c(C(C)(C)C)ccc1 + hydrogen atom, [H] | 471
C-H: C#Cc1c[c]cc(C(C)(C)C)c1 + hydrogen atom, [H] | 471
C-H: C#Cc1cc[c]c(C(C)(C)C)c1 + hydrogen atom, [H] | 467
C-H: C#Cc1cccc(C([CH2])(C)C)c1 + hydrogen atom, [H] | 429
C-C: C#Cc1c[c]ccc1 + tert-butyl radical, C[C](C)C | 413
C-C: C#Cc1cccc([C](C)C)c1 + methyl radical, [CH3] | 319

**C#CC1CC(SC)OC1=O**

C-H: [C]#CC1CC(SC)OC1=O + hydrogen atom, [H] | 560
C-C: [C]#C + CSC1C[CH]C(=O)O1 | 489
C-H: C#CC1[CH]C(SC)OC1=O + hydrogen atom, [H] | 421
C-H: C#CC1CC(S[CH2])OC1=O + hydrogen atom, [H] | 400
C-H: C#CC1C[C](SC)OC1=O + hydrogen atom, [H] | 393
C-H: C#C[C]1CC(SC)OC1=O + hydrogen atom, [H] | 351
C-S: C#CC1CC([S])OC1=O + methyl radical, [CH3] | 320
C-S: C#CC1C[CH]OC1=O + C[S] | 304